Bonds broken and formed (computed, gas phase, 298.15 K, bond dissociation enthalpies in kJ/mol, ±1.8 kJ/mol):

FC1CCC1 (fluorocyclobutane) + N (ammonia) -> NC1(F)CCC1 + [H][H] (hydrogen)
Broken: C-H in FC1CCC1 (fluorocyclobutane) 417.4, N-H in N (ammonia) 448.6
Formed: C-N in NC1(F)CCC1 405.5, H-H in [H][H] (hydrogen) 435.4
ΔH = 866.0 - 840.9 = 25.1 kJ/mol